Conformers of O=[N+]([O-])c1cccc(/N=C/[C@H]2CCC[C@@H]3CCSC[C@H]32)c1 (calculated, isolated molecules, atoms numbered as in the SMILES, hydrogens last, machine-learned potential, ±0.4 kJ/mol)

conformer	shape	energy above the lowest (kJ/mol)
1	O1-N2-C4-C5 1°; C7-C8-N9-C10 -136°; N9-C10-C11-C12 117°; C10 on C11 axial; C16 on C15 equatorial; C19 on C20 equatorial; C14 on C15 equatorial; C11 on C20 equatorial	0.0
2	O1-N2-C4-C5 179°; C7-C8-N9-C10 -50°; N9-C10-C11-C12 113°; C10 on C11 axial; C16 on C15 equatorial; C19 on C20 equatorial; C14 on C15 equatorial; C11 on C20 equatorial	2.3
3	O1-N2-C4-C5 178°; C7-C8-N9-C10 -49°; N9-C10-C11-C12 -115°; C10 on C11 axial; C16 on C15 equatorial; C19 on C20 equatorial; C14 on C15 equatorial; C11 on C20 equatorial	2.8
4	O1-N2-C4-C5 -1°; C7-C8-N9-C10 49°; N9-C10-C11-C12 -1°; C10 on C11 axial; C16 on C15 equatorial; C19 on C20 equatorial; C14 on C15 equatorial; C11 on C20 equatorial	3.7
5	O1-N2-C4-C5 179°; C7-C8-N9-C10 -48°; N9-C10-C11-C12 -1°; C10 on C11 axial; C16 on C15 equatorial; C19 on C20 equatorial; C14 on C15 equatorial; C11 on C20 equatorial	3.8